Computed positions (Å) and forces (kJ/mol/Å, ±0.9), distorted molecules. Atoms in the order of the SMILES, hydrogens last

C=C[C@@H](O/C=C\C(F)F)C(C)(C)C

Energy above the relaxed shape: 15.6 kJ/mol

atom	x (Å)	y (Å)	z (Å)	Fx (kJ/mol/Å)	Fy (kJ/mol/Å)	Fz (kJ/mol/Å)
C1	-2.545	0.496	0.108	1.1	-2.6	-0.1
C2	-1.488	1.101	0.646	0.8	-1.3	0.1
C3	-0.099	0.532	0.665	-1.1	-1.8	-2.4
O4	-0.098	-0.831	0.238	0.4	-0.4	1.9
C5	-0.516	-1.728	1.158	-1.8	-4.3	0.1
C6	-0.738	-3.008	0.856	0.9	6.2	2.5
C7	-0.599	-3.542	-0.517	-0.2	-3.3	-2.0
F8	-1.748	-4.177	-0.892	0.6	0.8	-0.4
F9	0.386	-4.487	-0.572	-0.5	0.7	0.7
C10	0.913	1.287	-0.219	0.3	-10.9	-0.8
C11	0.935	2.757	0.194	-1.0	4.5	-3.4
C12	0.532	1.171	-1.692	4.9	-216.6	-66.7
C13	2.297	0.683	0.010	-1.0	1.0	0.7
H14	-2.460	-0.472	-0.365	-0.8	1.3	0.4
H15	-3.521	0.957	0.137	-0.6	1.2	-0.3
H16	-1.605	2.066	1.124	-0.2	1.0	0.2
H17	0.280	0.568	1.695	0.4	0.3	0.3
H18	-0.648	-1.350	2.165	0.7	0.1	-0.5
H19	-1.035	-3.694	1.633	-0.6	-0.9	0.5
H20	-0.375	-2.781	-1.260	0.6	0.7	0.0
H21	1.110	2.868	1.267	-0.3	-1.5	-1.0
H22	0.004	3.264	-0.058	1.2	-1.3	0.8
H23	1.743	3.270	-0.328	-0.7	-0.6	0.4
H24	-0.464	1.575	-1.875	-0.2	-9.0	-2.9
H25	0.549	0.028	-2.052	-3.8	246.2	75.4
H26	1.245	1.731	-2.298	0.3	-9.4	-2.8
H27	2.593	0.777	1.057	0.7	0.5	-0.5
H28	2.315	-0.371	-0.258	0.2	-0.3	-0.7
H29	3.036	1.207	-0.597	0.1	-0.6	0.4

N/C=C\[C@@H](C=O)c1ccc(N)cc1

Energy above the relaxed shape: 935.8 kJ/mol

atom	x (Å)	y (Å)	z (Å)	Fx (kJ/mol/Å)	Fy (kJ/mol/Å)	Fz (kJ/mol/Å)
N1	-1.701	2.351	2.708	-2954.9	336.6	460.0
C2	-0.644	2.267	2.600	3340.2	-360.2	-606.7
C3	0.179	1.567	1.694	-643.2	-167.3	-156.0
C4	-0.868	0.720	0.775	460.6	-165.1	-101.5
C5	-1.616	1.637	-0.116	-439.5	-154.6	42.0
O6	-2.877	1.819	0.094	397.7	45.3	-88.5
C7	-0.102	-0.411	-0.076	370.7	989.1	-37.3
C8	-0.258	-1.670	-0.179	-831.0	35.4	651.6
C9	0.283	-2.389	-1.045	272.8	-1062.8	-333.3
C10	1.453	-2.021	-1.608	199.3	-187.9	-436.8
N11	2.193	-2.908	-2.550	-483.4	-429.0	277.1
C12	1.817	-0.702	-1.513	169.4	13.8	-302.9
C13	1.012	0.113	-0.793	-14.6	66.4	40.4
H14	-2.425	1.929	2.161	-22.7	-32.0	-56.4
H15	-2.029	3.072	3.322	-79.5	-10.9	28.4
H16	0.145	2.771	3.051	14.9	193.5	230.6
H17	1.112	1.476	1.280	237.0	72.9	43.5
H18	-1.139	-0.025	1.457	-292.3	-16.9	140.2
H19	-1.095	1.937	-1.080	-52.5	17.2	117.4
H20	-1.164	-1.870	0.461	70.5	-134.7	-80.6
H21	-0.002	-3.620	-1.019	70.8	335.4	-48.6
H22	2.745	-2.631	-3.277	132.2	160.0	-179.0
H23	1.609	-3.896	-2.894	205.5	399.7	154.5
H24	2.530	-0.368	-2.373	-80.8	-12.0	218.7
H25	1.332	1.134	-0.804	-47.3	68.0	23.5

Cc1ccc(C[C@@H](C)OC(=O)CC(F)(F)F)cc1

Energy above the relaxed shape: 225.2 kJ/mol

atom	x (Å)	y (Å)	z (Å)	Fx (kJ/mol/Å)	Fy (kJ/mol/Å)	Fz (kJ/mol/Å)
C1	3.841	-2.679	2.702	320.2	-222.6	-343.3
C2	2.798	-1.896	2.064	38.2	195.0	-154.5
C3	2.870	-1.269	0.812	383.3	-290.6	-109.9
C4	1.883	-0.581	0.231	-96.5	224.2	-283.2
C5	0.707	-0.308	0.889	-179.4	136.7	291.4
C6	-0.403	0.617	0.234	309.9	-143.1	227.3
C7	-1.106	-0.222	-0.688	-173.9	-217.9	-319.4
C8	-1.991	-1.308	-0.119	-126.4	-56.2	151.6
O9	-2.054	0.642	-1.428	-7.6	-12.9	-56.7
C10	-1.543	1.328	-2.460	160.6	7.7	27.7
O11	-0.360	1.240	-2.783	-196.2	38.0	-12.3
C12	-2.598	2.302	-3.049	289.0	-31.1	207.7
C13	-2.557	3.610	-2.299	323.1	-82.6	142.5
F14	-1.302	4.183	-2.377	-97.9	-33.6	-31.3
F15	-3.406	4.397	-2.808	-190.1	211.4	-99.9
F16	-2.775	3.538	-0.967	-30.3	-44.9	-54.7
C17	0.594	-0.711	2.302	452.8	-90.4	-552.4
C18	1.719	-1.493	2.732	-523.5	-17.8	483.6
H19	3.702	-3.780	2.437	8.4	114.5	57.9
H20	3.910	-2.568	3.730	-1.1	22.1	177.8
H21	4.930	-2.468	2.218	-240.3	-19.6	112.0
H22	3.766	-1.551	0.167	-98.2	68.7	87.9
H23	2.036	-0.087	-0.808	-23.0	-110.5	172.1
H24	0.110	1.430	-0.233	11.2	51.4	-42.5
H25	-1.004	0.966	1.044	-67.8	35.1	30.9
H26	-0.477	-0.798	-1.426	-11.7	132.3	51.9
H27	-1.425	-2.049	0.502	-22.8	67.4	-64.9
H28	-2.625	-1.892	-0.850	98.7	88.3	44.1
H29	-2.703	-0.814	0.584	27.9	-43.0	-37.4
H30	-2.343	2.507	-4.049	-10.1	12.0	-117.8
H31	-3.526	1.915	-2.836	-215.3	-96.5	-19.6
H32	-0.255	-0.489	2.804	-208.7	42.1	184.0
H33	1.479	-1.925	3.785	97.6	66.2	-150.7

CC(=O)/C=C/C=C/c1ccc(C(F)(F)F)cc1

Energy above the relaxed shape: 39.4 kJ/mol

atom	x (Å)	y (Å)	z (Å)	Fx (kJ/mol/Å)	Fy (kJ/mol/Å)	Fz (kJ/mol/Å)
C1	1.453	-1.556	-5.132	-2.0	2.7	0.4
C2	2.313	-2.126	-4.032	1.3	-0.3	1.4
O3	3.246	-2.868	-4.281	-0.5	-0.1	0.0
C4	2.019	-1.772	-2.630	1.0	-1.1	-1.5
C5	1.016	-0.962	-2.244	-0.9	1.4	-0.4
C6	0.747	-0.630	-0.864	-1.8	0.7	-0.8
C7	-0.263	0.183	-0.501	-0.1	1.1	1.9
C8	-0.617	0.573	0.863	-0.7	1.9	-1.3
C9	0.156	0.228	1.978	-7.3	1.1	2.9
C10	-0.230	0.605	3.255	10.2	-0.1	21.8
C11	-1.398	1.338	3.436	-43.0	28.4	-138.4
C12	-1.887	1.843	4.709	247.3	-236.3	420.7
F13	-1.183	1.112	5.771	-77.0	79.4	-154.6
F14	-1.585	3.081	5.002	-34.6	96.6	-51.9
F15	-3.135	1.594	4.996	-96.3	38.8	-55.6
C16	-2.174	1.701	2.342	15.2	-15.7	-36.6
C17	-1.781	1.322	1.068	-7.2	0.4	-8.1
H18	1.809	-1.934	-6.084	0.9	-0.2	-1.3
H19	0.410	-1.842	-4.993	0.9	0.3	0.3
H20	1.502	-0.467	-5.128	-0.5	-2.2	-0.4
H21	2.683	-2.219	-1.900	0.1	-0.3	0.5
H22	0.362	-0.522	-2.988	0.0	-0.1	0.6
H23	1.397	-1.074	-0.120	0.5	0.1	0.6
H24	-0.895	0.592	-1.283	0.1	-0.4	-0.4
H25	1.068	-0.337	1.852	-1.8	0.7	2.4
H26	0.372	0.328	4.107	-3.4	2.7	2.1
H27	-3.080	2.271	2.488	-1.2	0.9	-2.7
H28	-2.387	1.601	0.216	0.5	-0.5	-1.4

CC#C[C@@H](C=O)/C=C\F

Energy above the relaxed shape: 473.4 kJ/mol

atom	x (Å)	y (Å)	z (Å)	Fx (kJ/mol/Å)	Fy (kJ/mol/Å)	Fz (kJ/mol/Å)
C1	2.989	0.604	1.264	92.9	-878.3	-383.5
C2	1.610	0.236	0.952	-462.1	-98.2	-231.9
C3	0.459	-0.085	0.488	773.5	211.0	296.6
C4	-0.855	-0.041	0.152	-722.1	-425.2	-188.6
C5	-1.807	1.004	0.723	755.1	-299.5	659.0
O6	-2.503	1.667	0.161	-606.2	459.5	-487.7
C7	-1.254	-0.163	-1.389	-56.0	-727.3	40.7
C8	-1.620	-1.490	-2.064	277.4	629.4	1443.8
F9	-1.869	-2.552	-1.285	-18.7	23.4	-87.3
H10	3.511	-0.498	1.701	-118.6	331.0	-78.2
H11	3.574	0.792	0.350	-37.0	9.0	28.7
H12	3.038	1.330	1.872	58.1	493.3	457.5
H13	-1.496	-1.112	0.668	178.4	254.3	-121.3
H14	-1.537	1.258	1.840	-51.8	-77.6	-96.7
H15	-0.785	0.510	-1.989	64.3	200.4	-184.4
H16	-1.700	-1.503	-2.959	-127.1	-105.0	-1066.7

CS[C@@H](Cl)CCC(C)C

Energy above the relaxed shape: 146.4 kJ/mol

atom	x (Å)	y (Å)	z (Å)	Fx (kJ/mol/Å)	Fy (kJ/mol/Å)	Fz (kJ/mol/Å)
C1	-0.956	-1.510	-3.637	13.0	-61.4	113.6
S2	-0.090	-2.224	-2.151	31.6	-162.9	-301.7
C3	-0.497	-1.067	-1.052	-12.6	339.3	374.6
Cl4	-2.346	-1.044	-0.673	74.2	18.9	-14.4
C5	0.274	-1.309	0.333	-508.1	-126.5	62.3
C6	-0.127	-0.361	1.513	528.1	95.6	-313.6
C7	0.163	1.116	1.169	174.6	-160.3	-292.6
C8	1.627	1.309	0.625	-46.6	330.5	230.6
C9	-0.089	1.977	2.294	137.5	117.7	179.2
H10	-0.583	-0.527	-3.857	14.7	41.3	5.7
H11	-2.023	-1.502	-3.417	12.6	7.2	-6.9
H12	-0.746	-2.162	-4.456	8.4	-40.5	-45.6
H13	-0.229	0.004	-1.355	-72.9	-138.5	11.2
H14	0.002	-2.353	0.696	19.9	98.3	-61.3
H15	1.250	-1.358	0.100	339.1	30.8	-52.8
H16	-1.070	-0.508	1.768	-392.6	-66.1	130.0
H17	0.596	-0.608	2.265	-1.2	-34.1	94.6
H18	-0.436	1.353	0.294	-62.3	34.2	15.1
H19	1.872	0.829	-0.257	26.2	-115.0	-166.0
H20	1.824	2.484	0.415	-47.3	-253.9	58.7
H21	2.314	1.004	1.431	3.7	13.1	-37.6
H22	-1.042	1.731	2.639	-168.3	21.9	84.0
H23	0.618	1.766	3.145	-48.8	13.5	-76.1
H24	0.017	3.034	2.050	-23.0	-3.2	9.0